A distorted molecule, computed positions (Å), displacements from the relaxed shape (Å), forces (eV/Å, ±0.009) and work on the way back, half of force times distance (eV). Atoms in the order of the SMILES, hydrogens last

## C#CC/C=C/C(=O)OCCCO

atom x y z dx dy dz Fx Fy Fz work
C1 -2.375 -4.098 -0.673 0.014 0.004 0.020 1.195 0.401 -0.413 -0.005
C2 -1.259 -3.795 -1.034 0.015 0.016 0.008 -0.868 -0.263 0.264 0.008
C3 0.079 -3.438 -1.463 0.001 0.005 -0.011 0.632 0.574 0.488 0.001
C4 0.612 -2.148 -0.852 0.037 0.004 0.019 -2.054 -0.838 -0.392 0.043
C5 -0.121 -1.349 -0.088 -0.003 0.010 -0.033 -0.517 -0.018 1.160 0.018
C6 0.512 -0.123 0.447 0.023 -0.011 -0.005 -2.014 -0.143 0.252 0.023
O7 1.611 0.289 0.241 -0.007 0.031 0.032 1.567 0.031 -0.476 0.013
O8 -0.390 0.532 1.202 -0.013 -0.026 -0.017 0.576 0.422 0.185 0.011
C9 0.106 1.770 1.779 0.020 -0.018 -0.037 -1.021 -0.283 1.763 0.040
C10 -0.315 2.963 0.979 -0.012 -0.025 -0.002 1.714 1.556 0.677 0.030
C11 0.370 3.030 -0.384 0.006 -0.004 0.002 -0.025 -0.336 0.536 -0.001
O12 1.787 3.061 -0.266 0.014 -0.001 0.032 -0.209 -0.621 -0.086 0.003
H13 -3.355 -4.325 -0.383 0.016 0.042 0.007 -0.575 -0.189 0.198 0.008
H14 0.776 -4.216 -1.176 0.005 0.024 -0.001 0.120 -0.382 -0.017 0.004
H15 0.119 -3.376 -2.544 -0.003 0.001 -0.002 0.023 0.081 -0.220 0.000
H16 1.571 -1.824 -1.114 -0.009 0.031 0.032 1.363 0.235 -0.389 0.009
H17 -1.139 -1.579 0.317 -0.013 0.014 0.058 1.077 0.155 -0.755 0.028
H18 1.166 1.716 1.989 0.003 -0.016 0.037 0.205 -0.052 -0.480 0.008
H19 -0.366 1.813 2.787 0.035 -0.005 0.001 0.088 -0.091 -0.732 -0.001
H20 -0.012 3.887 1.587 0.004 0.007 0.045 -0.372 -1.189 -0.801 0.023
H21 -1.374 2.994 0.878 0.014 -0.013 0.021 -0.920 -0.067 -0.162 0.008
H22 0.018 2.156 -0.948 -0.011 -0.035 0.050 0.237 0.209 -0.262 0.012
H23 0.051 3.935 -0.884 -0.010 -0.010 0.015 0.083 0.082 -0.245 0.003
H24 2.078 2.138 -0.113 0.023 -0.018 0.014 -0.303 0.726 -0.092 0.011

Sum of the work: 0.294 eV. Energy above the relaxed shape: 0.298 eV